# Reaction energies, computed (gas phase, 298.15 K, ±0.03 eV)

reaction,reaction enthalpy (eV),Gibbs energy of reaction (eV)
CC(=O)OCS(C)(=O)=O + COCN ⇌ COC(N)C(=O)OCS(C)(=O)=O + C (methane),-0.096,0.034
COC(N)C(=O)O + CS(=O)(=O)CO ⇌ COC(N)C(=O)OCS(C)(=O)=O + O (water),-0.025,0.063
COC(C)N + CS(=O)(=O)COC=O ⇌ COC(N)C(=O)OCS(C)(=O)=O + C (methane),-0.295,-0.189
COC(N)(Cl)C(=O)OCS(C)(=O)=O + Cl (hydrogen chloride) ⇌ COC(N)C(=O)OCS(C)(=O)=O + ClCl (chlorine),1.356,1.310
COC(N)C(=O)OC(Cl)c1ccccc1 + Cl (hydrogen chloride) ⇌ COC(N)C(=O)OCc1ccccc1 + ClCl (chlorine),1.207,1.204
COC(N)C(=O)OCc1ccccc1[N+](=O)[O-] + O (water) ⇌ COC(N)C(=O)OCc1ccccc1 + O[N+](=O)[O-] (nitric acid),1.193,1.121
COC(N)C(=O)OCc1ccc(Cl)cc1 + Cl (hydrogen chloride) ⇌ COC(N)C(=O)OCc1ccccc1 + ClCl (chlorine),1.218,1.200
NC(OCCl)C(=O)OCc1ccccc1 + Cl (hydrogen chloride) ⇌ COC(N)C(=O)OCc1ccccc1 + ClCl (chlorine),1.340,1.323